**Electron affinities of radicals, computed (isolated molecules, 298.15 K, ±0.02 eV)**

radical           anion              electron affinity (eV)
[C]#CC1CC1N(C)C   [C-]#CC1CC1N(C)C   2.804
[C]#CCC1CC1P(C)C  [C-]#CCC1CC1P(C)C  3.090
C#CCC1CC1B([O])O  C#CCC1CC1B([O-])O  3.205
[C]#CCC1CC1B(O)O  [C-]#CCC1CC1B(O)O  3.504